Computed geometry (isolated molecules, Å, at the energy minimum)

40
C12H24FN3
H -0.240 -1.725 0.328
H -2.848 3.742 -2.069
C -0.485 -0.440 2.795
C -2.061 1.635 -0.586
H -0.743 -0.175 3.821
C -0.349 0.801 1.926
H 0.379 1.185 -0.068
C 1.190 -1.007 -1.088
H 1.863 -0.154 -1.206
C -0.206 0.416 0.441
C 2.021 -2.258 -1.249
C 0.514 -0.930 0.276
H -2.674 1.578 -3.242
H -1.353 0.477 -2.796
H 2.569 -2.266 -2.190
H 3.075 -2.582 1.889
H 1.499 -0.864 3.536
H -3.129 1.475 -0.809
H -1.217 4.091 -2.666
C 2.295 -2.456 1.138
H -2.137 -0.234 0.212
H -1.554 4.184 -0.934
H -1.006 1.940 -3.735
N -1.475 0.349 -0.284
H 1.604 -3.304 1.229
H 0.616 -2.285 3.018
H -1.206 1.466 2.049
H -2.003 2.345 0.249
C -1.617 1.521 -2.937
N 2.929 -2.416 -0.177
H 0.445 -0.959 -1.880
C -1.774 3.635 -1.849
H -1.308 -1.056 2.421
H 0.530 1.365 2.249
C 1.520 -1.173 1.400
H 3.521 -3.221 -0.325
H 2.236 -0.344 1.391
F 1.128 -3.361 -1.337
N -1.372 2.250 -1.705
C 0.821 -1.242 2.768

Structure: CN(C)CN[C@H]1CCC[C@H]2CN[C@@H](F)C[C@@H]21

22
C6H12ClNOS
H -0.686 1.279 2.249
O -3.064 0.093 -0.945
H -2.135 -1.617 1.151
C -0.851 -0.678 -2.150
S -2.258 -1.139 -1.138
H 1.184 1.813 0.948
H 3.652 1.259 1.020
N -0.553 -0.298 0.898
C 1.573 0.847 0.660
H 3.331 -0.273 0.190
Cl 3.357 1.568 -1.279
C 3.006 0.757 0.307
C -1.216 0.901 1.373
H -0.365 0.196 -1.723
H -1.244 1.679 0.608
H -0.719 -2.282 0.305
C -1.338 -1.394 0.441
C 0.777 -0.232 0.569
H 1.197 -1.174 0.230
H -0.159 -1.518 -2.218
H -2.240 0.658 1.638
H -1.248 -0.445 -3.134

Structure: CN(/C=C/CCl)C[S@](C)=O

25
C8H8N6O2S
C 2.053 0.390 1.589
N 2.296 1.076 2.695
C 0.758 2.589 1.962
H -3.024 -1.373 1.286
O 0.228 0.015 -3.090
N 1.626 2.212 2.892
S 0.465 0.956 -2.046
C -2.134 -2.884 0.031
H 0.244 3.520 2.150
C -0.181 -2.310 -0.951
H -1.727 1.094 -1.809
N 0.457 1.941 0.831
H 1.761 -0.544 -0.871
O 1.499 1.930 -2.126
C -0.237 -1.059 -0.334
N -0.935 1.719 -1.759
N -1.250 -0.716 0.461
H -2.909 -3.621 0.192
H 0.640 -2.563 -1.609
C 0.842 -0.034 -0.575
C -2.198 -1.637 0.639
C 1.117 0.811 0.639
N -1.124 -3.230 -0.770
H 2.621 -0.522 1.461
H -0.889 2.238 -0.887

Structure: NS(=O)(=O)[C@H](c1cnccn1)c1cnncn1

29
C11H17N
C -0.340 0.508 1.886
C 0.660 -2.072 2.058
C 0.012 -0.165 0.721
H 1.778 -0.137 -1.431
C -0.956 0.204 -2.883
H -2.779 0.416 -0.963
H 2.354 1.061 0.692
N -0.877 -0.348 -1.540
C -0.193 -0.097 3.131
H -1.635 -0.409 -3.472
C -2.227 -0.536 -1.030
C 1.290 0.809 -1.187
H -1.340 1.238 -2.888
C 0.309 -1.389 3.220
H 1.653 2.546 0.057
C -0.104 0.502 -0.630
H 0.014 0.190 -3.371
H 1.046 -3.080 2.119
H 0.421 -1.864 4.184
H 0.767 -1.998 -0.088
C 2.149 1.615 -0.222
H -0.626 1.466 -0.487
H -0.473 0.438 4.028
H 1.191 1.370 -2.116
H -0.734 1.515 1.819
H -2.773 -1.201 -1.697
H 3.102 1.871 -0.684
C 0.512 -1.465 0.818
H -2.199 -0.986 -0.041

Structure: CC[C@H](c1ccccc1)N(C)C